Conformers (calculated, gas phase, atoms numbered as in the SMILES, hydrogens last, machine-learned potential, ±0.4 kJ/mol)

COC(=O)[C@@H]1CCC[C@@H]2OC[C@H](N(C)C)CC[C@H]2C1

| conformer | shape | relative energy (kJ/mol) |
| --- | --- | --- |
| 1 | C1-O2-C3-O4 -1°; O2-C3-C5-C6 -67°; C11-C12-N13-C14 169° | 0.00 |
| 2 | C1-O2-C3-O4 1°; O2-C3-C5-C6 -152°; C11-C12-N13-C14 169° | 1.64 |
| 3 | C1-O2-C3-O4 -1°; O2-C3-C5-C6 -78°; C11-C12-N13-C14 -67° | 8.50 |
| 4 | C1-O2-C3-O4 0°; O2-C3-C5-C6 71°; C11-C12-N13-C14 -67° | 10.64 |
| 5 | C1-O2-C3-O4 0°; O2-C3-C5-C6 69°; C11-C12-N13-C14 50° | 11.24 |

COC(=O)[C@@H]1CCC[C@@H]2OC[C@@]21/N=N/c1nn[nH]n1

| conformer | shape | relative energy (kJ/mol) |
| --- | --- | --- |
| 1 | C1-O2-C3-O4 4°; O2-C3-C5-C6 -132°; C11-C12-N13-N14 134°; N13-N14-C15-N16 -5° | 0.00 |
| 2 | C1-O2-C3-O4 0°; O2-C3-C5-C6 -71°; C11-C12-N13-N14 -3°; N13-N14-C15-N16 -3° | 0.17 |
| 3 | C1-O2-C3-O4 0°; O2-C3-C5-C6 -68°; C11-C12-N13-N14 1°; N13-N14-C15-N16 -161° | 2.14 |
| 4 | C1-O2-C3-O4 -1°; O2-C3-C5-C6 164°; C11-C12-N13-N14 -4°; N13-N14-C15-N16 -9° | 3.12 |
| 5 | C1-O2-C3-O4 -3°; O2-C3-C5-C6 77°; C11-C12-N13-N14 135°; N13-N14-C15-N16 6° | 4.04 |

COC(=O)[C@@H]1CCC[C@@H]2SCS[C@@H]21

| conformer | shape | relative energy (kJ/mol) |
| --- | --- | --- |
| 1 | C1-O2-C3-O4 2°; O2-C3-C5-C6 -177°; C3 on C5 equatorial; S10 on C9 equatorial; S12 on C13 axial | 0.00 |
| 2 | C1-O2-C3-O4 2°; O2-C3-C5-C6 -174° | 20.38 |
| 3 | C1-O2-C3-O4 0°; O2-C3-C5-C6 -17° | 24.30 |
| 4 | C1-O2-C3-O4 -1°; O2-C3-C5-C6 -57° | 24.88 |
| 5 | C1-O2-C3-O4 0°; O2-C3-C5-C6 -96° | 31.05 |

COC(=O)[C@@H]1CCC[C@H]2SCS[C@@H]21

| conformer | shape | relative energy (kJ/mol) |
| --- | --- | --- |
| 1 | C1-O2-C3-O4 3°; O2-C3-C5-C6 -123°; C3 on C5 axial; S10 on C9 equatorial; S12 on C13 equatorial | 0.00 |
| 2 | C1-O2-C3-O4 -3°; O2-C3-C5-C6 65°; C3 on C5 axial; S10 on C9 equatorial; S12 on C13 equatorial | 7.85 |
| 3 | C1-O2-C3-O4 6°; O2-C3-C5-C6 -134° | 19.28 |